A distorted molecule, calculated positions (Å) and forces (eV/Å, ±0.009). Atoms in the order of the SMILES, hydrogens last

COC(=O)[C@H]1COC(=O)[C@@H]1C1CC1

Energy above the relaxed shape: 1.040 eV

atom x y z Fx Fy Fz
C1 1.746 3.087 -0.356 0.028 0.033 0.004
O2 1.738 1.654 -0.340 0.001 -0.020 -0.008
C3 0.904 1.114 0.555 -0.012 0.010 0.015
O4 0.218 1.758 1.310 0.008 -0.020 -0.016
C5 0.923 -0.390 0.505 -0.008 0.038 -0.018
C6 1.360 -1.017 1.829 -0.036 -0.016 0.007
O7 0.749 -2.315 1.849 0.001 -0.006 0.000
C8 -0.322 -2.344 1.012 0.012 0.003 0.022
O9 -0.998 -3.317 0.870 -0.003 0.002 -0.005
C10 -0.475 -0.984 0.347 -0.015 -0.068 0.016
C11 -1.006 -1.041 -1.051 -0.024 -0.126 -0.120
C12 -2.485 -1.068 -1.272 -1.311 -2.250 -3.248
C13 -1.705 0.174 -1.602 -0.082 -0.096 -0.160
H14 2.465 3.365 -1.118 -0.011 -0.008 0.009
H15 2.042 3.473 0.615 -0.005 -0.006 -0.008
H16 0.757 3.463 -0.603 -0.009 0.000 0.001
H17 1.568 -0.724 -0.306 -0.003 -0.001 -0.001
H18 0.991 -0.435 2.673 0.005 0.002 -0.007
H19 2.433 -1.158 1.912 0.022 0.005 0.001
H20 -1.161 -0.410 0.980 -0.005 0.018 0.017
H21 -0.402 -1.612 -1.744 0.018 0.011 -0.002
H22 -3.115 -1.053 -0.395 -0.152 -0.162 -0.161
H23 -2.971 -1.844 -2.332 1.604 2.624 3.634
H24 -1.813 1.025 -0.944 -0.045 0.020 0.018
H25 -1.552 0.418 -2.641 0.021 0.011 0.008